Bond strengths (computed, isolated molecules, 298.15 K, ±2 kJ/mol):

C=CC(SC)S(C)=O:

| bond | radicals formed | bond dissociation enthalpy (kJ/mol) |
| --- | --- | --- |
| C-C | [CH]=C (vinyl radical) + CS[CH]S(C)=O | 390.8 |
| C-S | C=C[CH]S(C)=O + C[S] | 245.2 |
| C-S | C=CC([S])S(C)=O + [CH3] (methyl radical) | 310.7 |
| C-S | C=C[CH]SC + C[S]=O | 148.6 |
| C-S | C=CC(SC)[S]=O + [CH3] (methyl radical) | 230.3 |
| C-H | [CH]=CC(SC)S(C)=O + [H] (hydrogen atom) | 466.1 |
| C-H | C=[C]C(SC)S(C)=O + [H] (hydrogen atom) | 451.7 |
| C-H | C=C[C](SC)S(C)=O + [H] (hydrogen atom) | 342.4 |
| C-H | [CH2]SC(C=C)S(C)=O + [H] (hydrogen atom) | 397.2 |
| C-H | [CH2]S(=O)C(C=C)SC + [H] (hydrogen atom) | 423.6 |

COC(C)=NCc1ccc([N+](=O)[O-])cc1:

| bond | radicals formed | bond dissociation enthalpy (kJ/mol) |
| --- | --- | --- |
| C-O | [CH3] (methyl radical) + CC([O])=NCc1ccc([N+](=O)[O-])cc1 | 306.5 |
| C-O | C[O] (methoxy radical) + C[C]=NCc1ccc([N+](=O)[O-])cc1 | 405.9 |
| C-C | CO[C]=NCc1ccc([N+](=O)[O-])cc1 + [CH3] (methyl radical) | 402.4 |
| C-N | COC(C)=[N] + [CH2]c1ccc([N+](=O)[O-])cc1 | 282.8 |
| C-C | [CH2]N=C(C)OC + O=[N+]([O-])c1cc[c]cc1 | 389.7 |
| C-H | [CH2]OC(C)=NCc1ccc([N+](=O)[O-])cc1 + [H] (hydrogen atom) | 416.3 |
| C-H | [CH2]C(=NCc1ccc([N+](=O)[O-])cc1)OC + [H] (hydrogen atom) | 400.9 |
| C-H | COC(C)=N[CH]c1ccc([N+](=O)[O-])cc1 + [H] (hydrogen atom) | 320.7 |
| C-H | COC(C)=NCc1[c]cc([N+](=O)[O-])cc1 + [H] (hydrogen atom) | 472.8 |
| C-H | COC(C)=NCc1c[c]c([N+](=O)[O-])cc1 + [H] (hydrogen atom) | 482.6 |
| C-N | COC(C)=NCc1cc[c]cc1 + O=[N+][O-] | 313.5 |